Calculated proton affinities (gas phase, 298.15 K, from a machine-learned potential, ±2 kJ/mol)

**NCNCC1CC1**

ion formed,atom,proton affinity (kJ/mol)
NC[NH2+]CC1CC1,N,965.3
[NH3+]CNCC1CC1,N,939.3

**C#CC(CCc1ccccc1)=NC**

ion formed,atom,proton affinity (kJ/mol)
C#CC(CCc1ccccc1)=[NH+]C,N,966.7